## Calculated bond dissociation enthalpies of COc1c[nH]c(F)n1 (gas phase, 298.15 K, from a machine-learned potential, ±1.9 kJ/mol)

bond	radicals formed	bond dissociation enthalpy (kJ/mol)
C-F	COc1c[nH][c]n1 + fluorine atom, [F]	541
C-H	COc1[c][nH]c(F)n1 + hydrogen atom, [H]	486
C-O	methoxy radical, C[O] + Fc1n[c]c[nH]1	447
C-H	[CH2]Oc1c[nH]c(F)n1 + hydrogen atom, [H]	409
N-H	COC1=C[N]C(F)=N1 + hydrogen atom, [H]	328
C-O	methyl radical, [CH3] + [O]c1c[nH]c(F)n1	239